# Conformers, computed (gas phase, atoms numbered as in the SMILES, hydrogens last, ±0.1 kcal/mol)

## O=[N+]([O-])[C@@]1(/C=N\O)CC[C@@H](/N=C/c2nncs2)CNC1

conformer: shape | relative energy (kcal/mol)
- 1: O1-N2-C4-C5 -43°; N2-C4-C5-N6 -55°; C5-N6-O7-H22 176°; C9-C10-N11-C12 -121°; N11-C12-C13-N14 179° | 0.00
- 2: O1-N2-C4-C5 -119°; N2-C4-C5-N6 -171°; C5-N6-O7-H22 179°; C9-C10-N11-C12 -121°; N11-C12-C13-N14 -179°; hydrogen bond N19-H···O7 2.17 Å | 0.24
- 3: O1-N2-C4-C5 142°; N2-C4-C5-N6 -60°; C5-N6-O7-H22 175°; C9-C10-N11-C12 -116°; N11-C12-C13-N14 179° | 0.79
- 4: O1-N2-C4-C5 46°; N2-C4-C5-N6 -176°; C5-N6-O7-H22 180°; C9-C10-N11-C12 -134°; N11-C12-C13-N14 180° | 0.82
- 5: O1-N2-C4-C5 -139°; N2-C4-C5-N6 54°; C5-N6-O7-H22 -175°; C9-C10-N11-C12 -126°; N11-C12-C13-N14 179° | 1.55

## O=[N+]([O-])[C@@]1(/C=N/O)SCCC[C@@H](OC(F)(F)F)S1

- 1: O1-N2-C4-C5 -24°; N2-C4-C5-N6 140°; C5-N6-O7-H20 180°; C11-C12-O13-C14 -140°; C12-O13-C14-F15 62° | 0.00
- 2: O1-N2-C4-C5 -115°; N2-C4-C5-N6 27°; C5-N6-O7-H20 178°; C11-C12-O13-C14 -136°; C12-O13-C14-F15 -177° | 2.16
- 3: O1-N2-C4-C5 -29°; N2-C4-C5-N6 -117°; C5-N6-O7-H20 -177°; C11-C12-O13-C14 -129°; C12-O13-C14-F15 63° | 2.20
- 4: O1-N2-C4-C5 30°; N2-C4-C5-N6 -129°; C5-N6-O7-H20 -178°; C11-C12-O13-C14 -135°; C12-O13-C14-F15 -176° | 2.57

## O=[N+]([O-])[C@@]1(/C=N/O)SCCC[C@H](OC(F)(F)F)S1

- 1: O1-N2-C4-C5 19°; N2-C4-C5-N6 -131°; C5-N6-O7-H20 -178°; C11-C12-O13-C14 145°; C12-O13-C14-F15 -179° | 0.00
- 2: O1-N2-C4-C5 153°; N2-C4-C5-N6 134°; C5-N6-O7-H20 180°; C11-C12-O13-C14 135°; C12-O13-C14-F15 -63° | 0.81
- 3: O1-N2-C4-C5 132°; N2-C4-C5-N6 -125°; C5-N6-O7-H20 -179°; C11-C12-O13-C14 126°; C12-O13-C14-F15 59° | 1.00
- 4: O1-N2-C4-C5 -48°; N2-C4-C5-N6 146°; C5-N6-O7-H20 178°; C11-C12-O13-C14 131°; C12-O13-C14-F15 58° | 2.13
- 5: O1-N2-C4-C5 21°; N2-C4-C5-N6 128°; C5-N6-O7-H20 -180°; C11-C12-O13-C14 133°; C12-O13-C14-F15 58° | 2.94

## O=[N+]([O-])[C@@]1(/C=N\O)SCCC[C@@H](OC(F)(F)F)S1

- 1: O1-N2-C4-C5 -136°; N2-C4-C5-N6 50°; C5-N6-O7-H20 -176°; C11-C12-O13-C14 -136°; C12-O13-C14-F15 -177° | 0.00
- 2: O1-N2-C4-C5 146°; N2-C4-C5-N6 -58°; C5-N6-O7-H20 179°; C11-C12-O13-C14 -115°; C12-O13-C14-F15 -61° | 0.66
- 3: O1-N2-C4-C5 56°; N2-C4-C5-N6 -169°; C5-N6-O7-H20 174°; C11-C12-O13-C14 -107°; C12-O13-C14-F15 -65° | 1.03

## O=[N+]([O-])[C@@]1(/C=N\O)SCCC[C@H](OC(F)(F)F)S1

- 1: O1-N2-C4-C5 146°; N2-C4-C5-N6 -55°; C5-N6-O7-H20 179°; C11-C12-O13-C14 130°; C12-O13-C14-F15 58° | 0.00
- 2: O1-N2-C4-C5 133°; N2-C4-C5-N6 -46°; C5-N6-O7-H20 177°; C11-C12-O13-C14 136°; C12-O13-C14-F15 -63° | 0.02
- 3: O1-N2-C4-C5 35°; N2-C4-C5-N6 57°; C5-N6-O7-H20 -179°; C11-C12-O13-C14 143°; C12-O13-C14-F15 -62° | 0.57
- 4: O1-N2-C4-C5 -153°; N2-C4-C5-N6 180°; C5-N6-O7-H20 179°; C11-C12-O13-C14 140°; C12-O13-C14-F15 -64° | 1.52
- 5: O1-N2-C4-C5 133°; N2-C4-C5-N6 169°; C5-N6-O7-H20 -179°; C11-C12-O13-C14 109°; C12-O13-C14-F15 64° | 1.68

## O=[N+]([O-])C1(/C=N/c2nnco2)CCNCC1

- 1: O1-N2-C4-C5 -170°; N2-C4-C5-N6 -122°; C5-N6-C7-N8 26°; N2 on C4 equatorial; C5 on C4 axial | 0.00
- 2: O1-N2-C4-C5 123°; N2-C4-C5-N6 -114°; C5-N6-C7-N8 28°; N2 on C4 equatorial; C5 on C4 axial | 0.14
- 3: O1-N2-C4-C5 70°; N2-C4-C5-N6 135°; C5-N6-C7-N8 -29°; N2 on C4 axial; C5 on C4 equatorial | 0.39
- 4: O1-N2-C4-C5 -68°; N2-C4-C5-N6 -137°; C5-N6-C7-N8 -180°; N2 on C4 axial; C5 on C4 equatorial | 0.94